Calculated electron affinities of radicals (isolated molecules, 298.15 K, machine-learned potential, ±0.02 eV)

| radical | anion | electron affinity (eV) |
| --- | --- | --- |
| CC(C)(C)CC=CC(=O)[CH]C#N | CC(C)(C)CC=CC(=O)[CH-]C#N | 2.995 |
| CC(C)(C)CC=CC(=O)[CH]C(=O)O | CC(C)(C)CC=CC(=O)[CH-]C(=O)O | 3.347 |
| CC(C)(C)CC=CC(=O)CC([O])=O | CC(C)(C)CC=CC(=O)CC(=O)[O-] | 3.916 |